**Bond dissociation enthalpy by substituent, calculated (gas phase, 298.15 K, machine-learned potential, ±0.6 kcal/mol)**

| substituent | molecule | product | bond dissociation enthalpy (kcal/mol) |
| --- | --- | --- | --- |
| propynyl | CC#CC(OC(C)=O)c1ccccc1 | CC#CC(OC(C)=O)c1[c]cccc1 + [H] | 113.4 |
| fluoromethyl | CC(=O)OC(CF)c1ccccc1 | CC(=O)OC(CF)c1[c]cccc1 + [H] | 113.1 |
| dimethylamino | CC(=O)OC(c1ccccc1)N(C)C | CC(=O)OC(c1[c]cccc1)N(C)C + [H] | 112.9 |
| methoxymethyl | COCC(OC(C)=O)c1ccccc1 | COCC(OC(C)=O)c1[c]cccc1 + [H] | 112.7 |
| 4-fluorophenyl | CC(=O)OC(c1ccccc1)c1ccc(F)cc1 | CC(=O)OC(c1[c]cccc1)c1ccc(F)cc1 + [H] | 113.0 |
| methyl | CC(=O)OC(C)c1ccccc1 | CC(=O)OC(C)c1[c]cccc1 + [H] | 112.5 |
| H | CC(=O)OCc1ccccc1 | CC(=O)OCc1[c]cccc1 + [H] | 112.8 |
| methoxycarbonyl | COC(=O)C(OC(C)=O)c1ccccc1 | COC(=O)C(OC(C)=O)c1[c]cccc1 + [H] | 113.3 |